# Proton affinities (calculated, gas phase, 298.15 K, ±0.02 eV)

## NCc1cc([N+](=O)[O-])[nH]n1

| ion formed | atom | proton affinity (eV) |
| --- | --- | --- |
| [NH3+]Cc1cc([N+](=O)[O-])[nH]n1 | N | 9.351 |
| NCc1cc([N+](=O)[O-])[nH][nH+]1 | N | 9.093 |

## CP(C)CN=C=N

| ion formed | atom | proton affinity (eV) |
| --- | --- | --- |
| C[PH+](C)CN=C=N | P | 9.734 |
| CP(C)CN=C=[NH2+] | N | 9.209 |
| CP(C)C[NH+]=C=N | N | 8.927 |

## SC1CCCC(S)CC1

| ion formed | atom | proton affinity (eV) |
| --- | --- | --- |
| SC1CCCC([SH2+])CC1 | S | 8.483 |

## NC(=O)COC(=O)c1cccc(C(N)=O)c1

| ion formed | atom | proton affinity (eV) |
| --- | --- | --- |
| NC(=O)COC(=O)c1cccc(C(N)=[OH+])c1 | O | 9.333 |
| NC(=O)c1cccc(C(=O)OCC(N)=[OH+])c1 | O | 9.286 |

## Nc1ncccc1Cc1ccccc1

| ion formed | atom | proton affinity (eV) |
| --- | --- | --- |
| Nc1[nH+]cccc1Cc1ccccc1 | N | 10.037 |
| [NH3+]c1ncccc1Cc1ccccc1 | N | 9.387 |